Computed conformers of CC(C)c1cnccc1/C=N/c1nsc(S(N)(=O)=O)n1 (isolated molecules, atoms numbered as in the SMILES, hydrogens last, from a machine-learned potential, ±0.1 kcal/mol)

conformer: shape | energy above the lowest (kcal/mol)
1: C1-C2-C4-C5 102°; C8-C9-C10-N11 -7°; C10-N11-C12-N13 34°; S14-C15-S16-N17 136°; C15-S16-N17-H32 65° | 0.00
2: C1-C2-C4-C5 23°; C8-C9-C10-N11 2°; C10-N11-C12-N13 159°; S14-C15-S16-N17 119°; C15-S16-N17-H32 68° | 0.23
3: C1-C2-C4-C5 103°; C8-C9-C10-N11 -9°; C10-N11-C12-N13 -166°; S14-C15-S16-N17 -124°; C15-S16-N17-H32 -66° | 0.23
4: C1-C2-C4-C5 116°; C8-C9-C10-N11 -1°; C10-N11-C12-N13 -34°; S14-C15-S16-N17 -137°; C15-S16-N17-H32 68° | 1.08
5: C1-C2-C4-C5 118°; C8-C9-C10-N11 -10°; C10-N11-C12-N13 -168°; S14-C15-S16-N17 -124°; C15-S16-N17-H32 68° | 1.17